## Calculated reaction energies (gas phase, 298.15 K, ±3 to 5 kJ/mol)

| reaction | heat of reaction (kJ/mol) | Gibbs energy of reaction (kJ/mol) |
| --- | --- | --- |
| O=C(O)NS(=O)(=O)c1ccc2cc(F)ccc2c1 + chlorine, ClCl = O=C(O)NS(=O)(=O)c1ccc2cc(F)cc(Cl)c2c1 + hydrogen chloride, Cl | -115.0 | -112.1 |
| O=C(O)NS(=O)(=O)c1ccc2cc(F)ccc2c1 + methanol, CO = COC(=O)NS(=O)(=O)c1ccc2cc(F)ccc2c1 + water, O | -21.5 | -16.3 |
| O=C(O)NS(=O)(=O)c1ccc2cc(F)ccc2c1 + nitric acid, O[N+](=O)[O-] = O=C(O)NS(=O)(=O)c1ccc2cc(F)cc([N+](=O)[O-])c2c1 + water, O | -98.4 | -91.4 |
| O=C(O)NS(=O)(=O)c1ccc2cc(F)ccc2c1 + methylamine, CN = CNC(=O)NS(=O)(=O)c1ccc2cc(F)ccc2c1 + water, O | -41.2 | -36.6 |
| O=C(O)NS(=O)(=O)c1ccc2cc(F)ccc2c1 + water, O = NS(=O)(=O)c1ccc2cc(F)ccc2c1 + O=C(O)O | -2.1 | -8.2 |
| O=C(O)NS(=O)(=O)c1ccc2cc(F)ccc2c1 + nitric acid, O[N+](=O)[O-] = O=C(O)NS(=O)(=O)c1cc([N+](=O)[O-])c2cc(F)ccc2c1 + water, O | -103.4 | -96.6 |
| O=C(O)NS(=O)(=O)c1ccc2cc(F)ccc2c1 + chlorine, ClCl = O=C(O)NS(=O)(=O)c1cc(Cl)c2cc(F)ccc2c1 + hydrogen chloride, Cl | -118.1 | -115.0 |
| O=C(O)OC(Sc1cnc(B(O)O)cn1)c1cn[nH]n1 + chlorine, ClCl = O=C(O)OC(Cl)(Sc1cnc(B(O)O)cn1)c1cn[nH]n1 + hydrogen chloride, Cl | -79.2 | -74.4 |
| O=C(O)OC(Sc1cnc(B(O)O)cn1)c1cn[nH]n1 + nitric acid, O[N+](=O)[O-] = O=C(O)OC(Sc1cnc(B(O)O)cn1)c1n[nH]nc1[N+](=O)[O-] + water, O | -77.5 | -67.6 |
| O=C(O)OC(Sc1cnc(B(O)O)cn1)c1cn[nH]n1 + water, O = O=C(O)O + OB(O)c1cnc(SC(O)c2cn[nH]n2)cn1 | 43.2 | 37.6 |
| O=C(O)OC(Sc1cnc(B(O)O)cn1)c1cn[nH]n1 + methane, C = Cc1cn[nH]n1 + O=C(O)OCSc1cnc(B(O)O)cn1 | 11.0 | -2.7 |
| O=C(O)OC(Sc1cnc(B(O)O)cn1)c1cn[nH]n1 + nitric acid, O[N+](=O)[O-] = O=C(O)OC(Sc1ncc(B(O)O)nc1[N+](=O)[O-])c1cn[nH]n1 + water, O | -89.1 | -81.1 |
| O=C(O)OC(Sc1cnc(B(O)O)cn1)c1cn[nH]n1 + methanol, CO = COC(=O)OC(Sc1cnc(B(O)O)cn1)c1cn[nH]n1 + water, O | -7.7 | -2.0 |
| O=C(O)OC(Sc1cnc(B(O)O)cn1)c1cn[nH]n1 + hydrogen peroxide, OO = O=C(O)OC(c1cn[nH]n1)S(=O)c1cnc(B(O)O)cn1 + water, O | -168.9 | -162.5 |
| O=C(O)OC(Sc1cnc(B(O)O)cn1)c1cn[nH]n1 + methylamine, CN = CNC(=O)OC(Sc1cnc(B(O)O)cn1)c1cn[nH]n1 + water, O | -18.8 | -16.5 |
| O=C(O)ONc1c(F)cccc1C(F)F + methylamine, CN = CNC(=O)ONc1c(F)cccc1C(F)F + water, O | -49.4 | -45.9 |
| O=C(O)ONc1c(F)cccc1C(F)F + methanol, CO = COC(=O)ONc1c(F)cccc1C(F)F + water, O | -22.3 | -17.0 |
| O=C(O)ONc1c(F)cccc1C(F)F + chlorine, ClCl = O=C(O)ONc1c(F)cc(Cl)cc1C(F)F + hydrogen chloride, Cl | -116.0 | -113.4 |
| O=C(O)ONc1c(F)cccc1C(F)F + chlorine, ClCl = O=C(O)ONc1c(F)cccc1C(F)(F)Cl + hydrogen chloride, Cl | -109.0 | -103.6 |
| O=C(O)ONc1c(F)cccc1C(F)F + methane, C = Cc1cccc(F)c1NOC(=O)O + FCF | 17.2 | 10.2 |
| O=C(O)ONc1c(F)cccc1C(F)F + nitric acid, O[N+](=O)[O-] = O=C(O)ONc1c(F)ccc([N+](=O)[O-])c1C(F)F + water, O | -88.3 | -80.6 |
| O=C(O)ONc1c(F)cccc1C(F)F + nitric acid, O[N+](=O)[O-] = O=C(O)ONc1c(F)cc([N+](=O)[O-])cc1C(F)F + water, O | -116.9 | -109.8 |
| O=C(O)ONc1c(F)cccc1C(F)F + chlorine, ClCl = O=C(O)ONc1c(C(F)F)ccc(Cl)c1F + hydrogen chloride, Cl | -109.2 | -106.7 |
| O=C(O)Oc1nnns1 + water, O = O=C(O)O + Oc1nnns1 | -27.7 | -31.6 |
| O=C(O)Oc1nnns1 + methylamine, CN = CNC(=O)Oc1nnns1 + water, O | -55.2 | -54.0 |
| O=C(O)Oc1nnns1 + methanol, CO = COC(=O)Oc1nnns1 + water, O | -24.8 | -20.4 |
| O=C(O)SC(CC(=O)c1conn1)c1cccc(C(F)F)c1 + chlorine, ClCl = O=C(O)SC(CC(=O)c1conn1)c1cc(Cl)cc(C(F)F)c1 + hydrogen chloride, Cl | -119.4 | -116.1 |
| O=C(O)SC(CC(=O)c1conn1)c1cccc(C(F)F)c1 + nitric acid, O[N+](=O)[O-] = O=C(O)SC(CC(=O)c1conn1)c1cc(C(F)F)cc([N+](=O)[O-])c1 + water, O | -117.1 | -108.4 |
| O=C(O)SC(CC(=O)c1conn1)c1cccc(C(F)F)c1 + methane, C = Cc1cccc(C(F)F)c1 + O=C(O)SCCC(=O)c1conn1 | 13.5 | -4.0 |
| O=C(O)SC(CC(=O)c1conn1)c1cccc(C(F)F)c1 + methanol, CO = COC(=O)SC(CC(=O)c1conn1)c1cccc(C(F)F)c1 + water, O | -17.5 | -12.6 |
| O=C(O)SC(CC(=O)c1conn1)c1cccc(C(F)F)c1 + methanol, CO = COC(O)(CC(SC(=O)O)c1cccc(C(F)F)c1)c1conn1 | -16.4 | 39.0 |
| O=C(O)SC(CC(=O)c1conn1)c1cccc(C(F)F)c1 + chlorine, ClCl = O=C(O)SC(CC(=O)c1nnoc1Cl)c1cccc(C(F)F)c1 + hydrogen chloride, Cl | -93.6 | -89.7 |
| O=C(O)SC(CC(=O)c1conn1)c1cccc(C(F)F)c1 + hydrogen peroxide, OO = O=C(CC(c1cccc(C(F)F)c1)S(=O)C(=O)O)c1conn1 + water, O | -188.8 | -180.0 |
| O=C(O)SC(CC(=O)c1conn1)c1cccc(C(F)F)c1 + methane, C = CCC(=O)c1conn1 + O=C(O)SCc1cccc(C(F)F)c1 | 13.3 | -2.0 |
| O=C(O)Sc1nnc[nH]1 + methanol, CO = COC(=O)Sc1nnc[nH]1 + water, O | -17.8 | -14.2 |
| O=C(O)Sc1nnc[nH]1 + nitric acid, O[N+](=O)[O-] = O=C(O)Sc1nnc([N+](=O)[O-])[nH]1 + water, O | -83.6 | -79.0 |
| O=C(O)Sc1nnc[nH]1 + chlorine, ClCl = O=C(O)Sc1nnc(Cl)[nH]1 + hydrogen chloride, Cl | -103.6 | -101.2 |
| O=C(O)Sc1nnc[nH]1 + hydrogen peroxide, OO = O=C(O)S(=O)c1nnc[nH]1 + water, O | -153.4 | -149.1 |
| O=C(O)Sc1nnc[nH]1 + methylamine, CN = CNC(=O)Sc1nnc[nH]1 + water, O | -35.4 | -35.4 |
| O=C(O)c1[nH]ccc1Cc1c[nH]nn1 + chlorine, ClCl = O=C(O)c1[nH]c(Cl)cc1Cc1c[nH]nn1 + hydrogen chloride, Cl | -111.6 | -109.3 |
| O=C(O)c1[nH]ccc1Cc1c[nH]nn1 + methanol, CO = COC(=O)c1[nH]ccc1Cc1c[nH]nn1 + water, O | -19.6 | -17.6 |
| O=C(O)c1[nH]ccc1Cc1c[nH]nn1 + methane, C = Cc1c[nH]nn1 + Cc1cc[nH]c1C(=O)O | 13.0 | -4.3 |
| O=C(O)c1[nH]ccc1Cc1c[nH]nn1 + chlorine, ClCl = O=C(O)c1[nH]cc(Cl)c1Cc1c[nH]nn1 + hydrogen chloride, Cl | -118.6 | -116.4 |
| O=C(O)c1[nH]ccc1Cc1c[nH]nn1 + nitric acid, O[N+](=O)[O-] = O=C(O)c1[nH]ccc1Cc1nn[nH]c1[N+](=O)[O-] + water, O | -98.4 | -93.0 |
| O=C(O)c1[nH]ccc1Cc1c[nH]nn1 + nitric acid, O[N+](=O)[O-] = O=C(O)c1[nH]c([N+](=O)[O-])cc1Cc1c[nH]nn1 + water, O | -117.6 | -113.9 |
| O=C(O)c1[nH]ccc1Cc1c[nH]nn1 + chlorine, ClCl = O=C(O)c1[nH]ccc1C(Cl)c1c[nH]nn1 + hydrogen chloride, Cl | -110.7 | -111.0 |
| O=C(O)c1[nH]ccc1Cc1c[nH]nn1 + methane, C = Cc1[nH]ccc1Cc1c[nH]nn1 + formic acid, O=CO | 56.5 | 40.5 |
| O=C(O)c1cc(CC=NO)cc(C(F)F)c1 + chlorine, ClCl = O=C(O)c1cc(CC=NO)cc(C(F)F)c1Cl + hydrogen chloride, Cl | -93.7 | -90.8 |
| O=C(O)c1cc(CC=NO)cc(C(F)F)c1 + nitric acid, O[N+](=O)[O-] = O=C(O)c1cc(C(F)F)cc(CC=NO)c1[N+](=O)[O-] + water, O | -90.2 | -82.0 |
| O=C(O)c1cc(CC=NO)cc(C(F)F)c1 + chlorine, ClCl = O=C(O)c1cc(C(F)F)cc(C(Cl)C=NO)c1 + hydrogen chloride, Cl | -110.9 | -107.7 |
| O=C(O)c1cc(CC=NO)cc(C(F)F)c1 = ON=CCc1cccc(C(F)F)c1 + carbon dioxide, O=C=O | -18.7 | -64.3 |
| O=C(O)c1cc(CC=NO)cc(C(F)F)c1 + chlorine, ClCl = O=C(O)c1cc(CC=NO)cc(C(F)(F)Cl)c1 + hydrogen chloride, Cl | -122.9 | -117.8 |
| O=C(O)c1cc(CC=NO)cc(C(F)F)c1 + chlorine, ClCl = O=C(O)c1cc(CC=NO)c(Cl)c(C(F)F)c1 + hydrogen chloride, Cl | -116.5 | -112.1 |
| O=C(O)c1cc(CC=NO)cc(C(F)F)c1 + methane, C = Cc1cc(CC=NO)cc(C(F)F)c1 + formic acid, O=CO | 38.3 | 26.3 |
| O=C(O)c1cc(CC=NO)cc(C(F)F)c1 + methanol, CO = COC(=O)c1cc(CC=NO)cc(C(F)F)c1 + water, O | -21.3 | -15.9 |
| O=C(O)c1cc(S)c[nH]1 + methylamine, CN = CNC(=O)c1cc(S)c[nH]1 + water, O | -30.2 | -30.0 |
| O=C(O)c1cc(S)c[nH]1 + nitric acid, O[N+](=O)[O-] = O=C(O)c1cc(S)c([N+](=O)[O-])[nH]1 + water, O | -118.5 | -110.8 |
| O=C(O)c1cc(S)c[nH]1 + nitric acid, O[N+](=O)[O-] = O=C(O)c1[nH]cc(S)c1[N+](=O)[O-] + water, O | -109.3 | -98.4 |
| O=C(O)c1cc(SC=NO)ccc1C(O)C(=NO)c1conn1 + chlorine, ClCl = O=C(O)c1cc(SC=NO)cc(Cl)c1C(O)C(=NO)c1conn1 + hydrogen chloride, Cl | -103.2 | -99.3 |
| O=C(O)c1cc(SC=NO)ccc1C(O)C(=NO)c1conn1 + nitric acid, O[N+](=O)[O-] = O=C(O)c1cc(SC=NO)c([N+](=O)[O-])cc1C(O)C(=NO)c1conn1 + water, O | -79.9 | -73.3 |
| O=C(O)c1cc(SC=NO)ccc1C(O)C(=NO)c1conn1 + hydrogen, [H][H] = O=C(O)c1cc(SC=NO)ccc1C(O)C(NO)c1conn1 | -42.9 | -5.6 |
| O=C(O)c1cc(SC=NO)ccc1C(O)C(=NO)c1conn1 + chlorine, ClCl = O=C(O)c1cc(SC=NO)ccc1C(O)(Cl)C(=NO)c1conn1 + hydrogen chloride, Cl | -94.5 | -89.3 |
| O=C(O)c1cc(SC=NO)ccc1C(O)C(=NO)c1conn1 + hydrogen, [H][H] = O=C(O)c1cc(SCNO)ccc1C(O)C(=NO)c1conn1 | -55.9 | -19.0 |
| O=C(O)c1cc(SC=NO)ccc1C(O)C(=NO)c1conn1 + methane, C = Cc1cc(SC=NO)ccc1C(O)C(=NO)c1conn1 + formic acid, O=CO | 35.6 | 22.8 |
| O=C(O)c1cc(SC=NO)ccc1C(O)C(=NO)c1conn1 + methane, C = CC(O)c1ccc(SC=NO)cc1C(=O)O + ON=Cc1conn1 | 25.9 | 10.4 |
| O=C(O)c1cc(SC=NO)ccc1C(O)C(=NO)c1conn1 + methylamine, CN = CNC(=O)c1cc(SC=NO)ccc1C(O)C(=NO)c1conn1 + water, O | -7.5 | -7.1 |
| O=C(O)c1cc2c(c(NS(=O)(=O)c3cnsn3)c1)NCC2 + chlorine, ClCl = O=C(O)c1cc2c(c(NS(=O)(=O)c3cnsn3)c1)NC(Cl)C2 + hydrogen chloride, Cl | -142.0 | -138.7 |
| O=C(O)c1cc2c(c(NS(=O)(=O)c3cnsn3)c1)NCC2 = O=S(=O)(Nc1cccc2c1NCC2)c1cnsn1 + carbon dioxide, O=C=O | -14.1 | -60.2 |
| O=C(O)c1cc2c(c(NS(=O)(=O)c3cnsn3)c1)NCC2 + chlorine, ClCl = O=C(O)c1cc2c(c(NS(=O)(=O)c3cnsn3)c1Cl)NCC2 + hydrogen chloride, Cl | -101.0 | -97.0 |
| O=C(O)c1cc2c(c(NS(=O)(=O)c3cnsn3)c1)NCC2 + chlorine, ClCl = O=C(O)c1cc(NS(=O)(=O)c2cnsn2)c2c(c1)C(Cl)CN2 + hydrogen chloride, Cl | -122.2 | -119.6 |
| O=C(O)c1cc2c(c(NS(=O)(=O)c3cnsn3)c1)NCC2 + chlorine, ClCl = O=C(O)c1cc(NS(=O)(=O)c2cnsn2)c2c(c1Cl)CCN2 + hydrogen chloride, Cl | -102.5 | -99.8 |
| O=C(O)c1cc2c(c(NS(=O)(=O)c3cnsn3)c1)NCC2 + nitric acid, O[N+](=O)[O-] = O=C(O)c1cc2c(c(NS(=O)(=O)c3nsnc3[N+](=O)[O-])c1)NCC2 + water, O | -83.2 | -74.7 |
| O=C(O)c1cc2c(c(NS(=O)(=O)c3cnsn3)c1)NCC2 + methylamine, CN = CNC(=O)c1cc2c(c(NS(=O)(=O)c3cnsn3)c1)NCC2 + water, O | -23.7 | -21.3 |
| O=C(O)c1cc2c(c(NS(=O)(=O)c3cnsn3)c1)NCC2 + methane, C = Cc1cc2c(c(NS(=O)(=O)c3cnsn3)c1)NCC2 + formic acid, O=CO | 47.5 | 35.5 |